Distorted molecules: computed positions (bohr), displacements from the relaxed shape (bohr), forces (hartree/bohr, ±0.00018) and work on the way back, half of force times distance (hartree); atoms in the order of the SMILES, hydrogens last

**Cc1ccc(COC(=O)/C=C/P(C)C)cc1**

33
positions, displacements, forces, work
C 10.006 -1.672 -0.997 0.004 -0.182 -0.123 0.0689 -0.0425 0.0682 0.0002
C 7.591 -1.271 -1.851 0.235 0.105 0.044 -0.1615 -0.0548 -0.0358 0.0226
C 6.664 0.692 -3.339 0.072 0.048 0.072 -0.0523 -0.0529 0.0150 0.0026
C 4.149 0.647 -4.188 -0.014 -0.100 0.204 0.0214 0.0929 -0.0604 0.0110
C 2.323 -1.133 -3.763 -0.102 0.036 0.114 0.1090 0.0105 0.0367 0.0033
C 0.089 -1.027 -4.747 0.294 -0.010 0.167 -0.2345 -0.0153 -0.1609 0.0478
O -2.150 0.306 -3.028 -0.311 -0.128 0.246 0.2309 0.2724 -0.4482 0.1085
C -2.765 -0.710 -1.417 0.220 0.166 0.005 -0.2180 -0.2411 0.3921 0.0430
O -2.711 -2.975 -1.043 0.050 0.153 0.078 0.0212 -0.0496 0.0233 0.0024
C -4.504 0.881 0.143 0.039 0.058 -0.016 -0.0582 -0.0280 0.0917 0.0027
C -5.993 -0.193 2.296 -0.093 -0.075 0.222 0.0841 0.0443 -0.1150 0.0183
P -8.062 1.560 4.031 -0.001 -0.030 -0.044 -0.0418 0.0449 -0.0002 0.0006
C -6.913 4.968 3.806 -0.105 0.158 -0.037 0.0518 -0.0726 -0.0041 0.0084
C -6.995 0.809 7.104 -0.206 0.166 -0.060 0.0735 -0.0629 0.0242 0.0135
C 2.956 -3.253 -2.556 -0.216 -0.068 -0.193 0.1139 -0.0218 0.0874 0.0200
C 5.561 -3.190 -1.439 -0.051 0.091 -0.052 0.0058 -0.0241 -0.0028 0.0012
H 11.389 -1.984 -2.460 0.041 -0.070 -0.085 0.0056 -0.0003 -0.0030 -0.0003
H 10.207 -3.242 0.596 0.027 -0.296 0.030 -0.0075 0.0275 -0.0401 0.0048
H 10.376 -0.002 0.014 -0.173 -0.313 0.055 0.0257 0.0255 0.0132 0.0059
H 7.772 2.098 -3.925 -0.147 -0.048 -0.098 0.0437 0.0562 -0.0222 0.0035
H 3.643 2.427 -5.788 0.038 0.104 -0.220 0.0107 -0.0548 0.0541 0.0086
H -0.934 -2.986 -5.230 0.085 -0.100 -0.063 0.0273 0.0413 0.0233 0.0016
H -0.264 -0.064 -6.878 -0.028 -0.073 -0.185 0.0146 -0.0089 0.0670 0.0061
H -4.756 2.794 -0.540 -0.245 -0.013 -0.220 0.0009 0.0033 0.0083 0.0010
H -5.787 -2.184 2.304 0.019 -0.036 -0.063 0.0008 -0.0187 0.0115 0.0000
H -4.803 4.891 3.813 -0.037 0.026 -0.304 -0.0121 0.0004 0.0124 0.0017
H -7.230 5.841 2.112 0.043 0.223 0.104 -0.0234 0.0202 -0.0446 0.0006
H -7.656 5.939 5.304 0.064 -0.029 0.022 -0.0169 0.0261 0.0377 0.0005
H -7.799 1.785 8.671 0.025 0.152 0.030 -0.0122 0.0067 0.0076 -0.0005
H -7.220 -1.441 7.407 -0.137 -0.064 -0.019 0.0011 0.0529 -0.0051 0.0017
H -4.732 1.094 7.257 0.048 0.032 -0.082 -0.0500 -0.0041 -0.0028 0.0012
H 1.788 -4.747 -1.853 -0.039 -0.084 0.077 -0.0115 -0.0027 -0.0087 0.0000
H 6.155 -4.932 -0.270 -0.011 -0.070 -0.058 -0.0109 0.0301 -0.0198 0.0004

Sum of the work: 0.3428 hartree. Energy above the relaxed shape: 0.3184 hartree

**OC(O)(Cc1ccc(F)cc1)C(F)F**

23
positions, displacements, forces, work
O 0.457 -2.016 -3.425 0.000 0.000 0.000 0.0023 0.0011 0.0012 0.0000
C -0.287 -3.102 -1.130 0.000 0.000 0.000 -0.0149 -0.0062 -0.0111 0.0000
O -2.961 -3.070 -0.906 -0.061 -0.069 -0.113 0.0540 0.0534 0.0879 0.0085
C 0.926 -1.812 1.149 0.000 0.000 0.000 -0.0072 0.0002 0.0006 0.0000
C 0.482 0.994 1.128 0.000 0.000 0.000 -0.0006 0.0011 0.0001 0.0000
C 2.323 2.635 0.198 0.000 0.000 0.000 -0.0001 -0.0001 0.0001 0.0000
C 1.913 5.232 0.105 0.000 0.000 0.000 0.0001 0.0005 -0.0001 0.0000
C -0.376 6.155 0.956 0.000 0.000 0.000 0.0004 -0.0003 0.0000 0.0000
F -0.791 8.656 0.884 0.000 0.000 0.000 -0.0001 0.0002 0.0000 0.0000
C -2.253 4.591 1.888 0.000 0.000 0.000 -0.0002 0.0000 0.0001 0.0000
C -1.810 2.006 1.964 0.000 0.000 0.000 0.0007 -0.0003 -0.0003 0.0000
C 0.596 -5.841 -1.359 0.000 0.000 0.000 0.0000 -0.0007 -0.0004 0.0000
F 0.312 -7.050 0.875 0.000 0.000 0.000 0.0001 0.0000 0.0000 0.0000
F -0.875 -7.054 -3.074 0.000 0.000 0.000 0.0013 0.0003 0.0006 0.0000
H 0.123 -0.229 -3.313 0.000 0.000 0.000 0.0000 -0.0005 -0.0001 0.0000
H -3.665 -3.859 -2.204 0.000 0.000 0.000 -0.0354 -0.0472 -0.0777 0.0000
H 2.949 -2.200 1.106 0.000 0.000 0.000 -0.0004 -0.0008 -0.0010 0.0000
H 0.148 -2.669 2.849 0.000 0.000 0.000 0.0002 0.0002 0.0000 0.0000
H 4.110 1.882 -0.449 0.000 0.000 0.000 0.0001 -0.0001 -0.0001 0.0000
H 3.331 6.521 -0.598 0.000 0.000 0.000 -0.0003 -0.0003 0.0001 0.0000
H -4.013 5.396 2.535 0.000 0.000 0.000 0.0002 -0.0001 -0.0001 0.0000
H -3.259 0.750 2.665 0.000 0.000 0.000 -0.0004 -0.0002 0.0001 0.0000
H 2.557 -5.983 -1.962 0.000 0.000 0.000 0.0001 0.0000 0.0001 0.0000

Sum of the work: 0.0085 hartree. Energy above the relaxed shape: 0.0078 hartree

**COC[C@H]1C(=O)OC[C@@H]1O**

20
positions, displacements, forces, work
C -1.480 -1.159 5.346 0.017 -0.005 -0.061 0.0055 0.0057 0.0547 0.0016
O -1.405 -1.112 2.818 0.027 0.019 0.080 -0.0126 -0.0068 -0.0481 0.0022
C -0.591 1.198 1.855 -0.089 0.004 0.058 0.0275 0.0105 -0.0246 0.0019
C -0.556 0.928 -1.033 -0.074 -0.041 0.008 0.0545 0.0276 0.0154 0.0025
C 0.774 3.257 -2.456 0.016 0.071 -0.100 -0.0232 -0.0213 0.0425 0.0031
O 0.719 5.415 -1.744 -0.023 0.055 -0.005 0.0056 -0.0107 -0.0152 0.0003
O 1.982 2.328 -4.458 -0.010 -0.019 -0.019 0.0082 0.0173 -0.0130 0.0001
C 1.653 -0.332 -4.742 -0.024 0.010 -0.046 0.0212 -0.0079 0.0384 0.0012
C 1.032 -1.276 -1.962 0.020 -0.012 0.095 -0.0199 0.0130 -0.0512 0.0027
O -0.330 -3.536 -2.186 0.005 0.009 0.009 0.0110 0.0012 -0.0167 0.0000
H -2.236 -2.899 6.047 0.001 0.077 0.056 -0.0044 -0.0136 -0.0027 0.0006
H -2.665 0.317 6.141 0.059 -0.029 0.017 -0.0027 0.0072 0.0005 0.0002
H 0.404 -0.958 6.170 0.008 -0.060 -0.022 0.0031 0.0022 0.0017 0.0001
H 1.378 1.530 2.472 -0.041 0.003 -0.030 -0.0044 0.0011 0.0012 -0.0001
H -1.673 2.857 2.423 0.017 0.089 0.010 -0.0074 -0.0042 0.0042 0.0002
H -2.393 0.861 -1.725 0.025 0.045 0.027 -0.0350 -0.0081 -0.0153 0.0008
H 0.123 -0.700 -5.984 0.002 0.035 0.004 -0.0149 -0.0052 -0.0104 0.0001
H 3.436 -1.092 -5.486 0.013 0.017 -0.041 -0.0082 0.0024 0.0023 0.0001
H 2.767 -1.530 -0.950 0.026 -0.039 -0.013 0.0101 0.0014 0.0108 0.0000
H -0.923 -3.803 -0.542 0.040 0.067 -0.023 -0.0139 -0.0118 0.0257 0.0010

Sum of the work: 0.0186 hartree. Energy above the relaxed shape: 0.0186 hartree

**Fc1ccc(/C=C/C=N\C(F)(F)F)cc1**

22
positions, displacements, forces, work
F 4.683 7.143 -4.229 0.000 0.000 0.000 0.0001 -0.0001 -0.0001 0.0000
C 3.445 5.481 -2.777 0.000 0.000 0.000 -0.0012 -0.0007 0.0025 0.0000
C 2.804 3.154 -3.797 0.000 0.000 0.000 -0.0309 0.0277 0.1196 0.0000
C 1.519 1.438 -2.296 0.000 0.000 0.000 0.0000 0.0009 0.0013 0.0000
C 0.873 2.031 0.200 0.000 0.000 0.000 -0.0004 -0.0009 0.0003 0.0000
C -0.496 0.288 1.840 0.000 0.000 0.000 0.0001 0.0004 0.0000 0.0000
C -1.337 -2.035 1.235 0.000 0.000 0.000 0.0001 0.0001 -0.0002 0.0000
C -2.689 -3.501 3.118 0.000 0.000 0.000 0.0003 0.0009 0.0008 0.0000
N -3.657 -5.714 2.962 0.000 0.000 0.000 -0.0002 -0.0010 -0.0006 0.0000
C -3.433 -7.033 0.648 0.000 0.000 0.000 0.0000 -0.0004 0.0000 0.0000
F -4.554 -5.827 -1.284 0.000 0.000 0.000 0.0002 0.0001 0.0001 0.0000
F -4.524 -9.281 0.843 0.000 0.000 0.000 -0.0001 0.0001 0.0002 0.0000
F -1.018 -7.436 -0.026 0.000 0.000 0.000 -0.0002 0.0002 0.0000 0.0000
C 1.562 4.396 1.155 0.000 0.000 0.000 0.0000 0.0002 -0.0001 0.0000
C 2.852 6.139 -0.321 0.000 0.000 0.000 0.0002 0.0009 -0.0001 0.0000
H 3.249 2.775 -5.495 -0.060 0.052 0.232 0.0321 -0.0282 -0.1233 0.0160
H 1.022 -0.380 -3.083 0.000 0.000 0.000 -0.0001 0.0002 -0.0001 0.0000
H -0.868 0.974 3.737 0.000 0.000 0.000 -0.0001 -0.0001 0.0002 0.0000
H -1.035 -2.830 -0.618 0.000 0.000 0.000 -0.0001 -0.0001 -0.0003 0.0000
H -2.918 -2.582 4.943 0.000 0.000 0.000 0.0000 0.0000 -0.0002 0.0000
H 1.074 4.877 3.081 0.000 0.000 0.000 0.0000 0.0000 0.0000 0.0000
H 3.388 7.972 0.397 0.000 0.000 0.000 0.0000 -0.0001 0.0001 0.0000

Sum of the work: 0.0160 hartree. Energy above the relaxed shape: 0.0140 hartree

**O=C[C@H]1C(=O)NC(=O)[C@H]1[SiH3]**

17
positions, displacements, forces, work
O 0.159 -1.038 4.300 -0.079 -0.022 -0.039 0.0533 -0.0087 0.0080 0.0022
C -1.673 -0.751 3.118 0.055 -0.069 -0.121 -0.1493 0.0240 0.0269 0.0066
C -2.213 -0.824 0.265 -0.272 -0.149 -0.121 0.1838 0.1314 0.0506 0.0378
C -2.781 1.845 -0.568 0.231 -0.056 -0.200 -0.2731 -0.0668 0.2289 0.0526
O -4.631 2.972 0.471 0.331 0.147 0.111 0.0214 -0.0233 -0.0180 -0.0008
N -1.432 2.929 -1.939 -0.140 -0.061 0.040 0.2086 0.1822 -0.2295 0.0247
C 0.612 1.485 -2.616 -0.164 0.009 -0.046 0.1352 -0.0432 -0.0448 0.0103
O 2.574 1.810 -4.155 0.141 -0.275 -0.152 -0.1141 0.0053 0.0739 0.0144
C 0.471 -0.889 -0.876 -0.045 0.084 0.234 0.0116 -0.0542 -0.0878 0.0128
Si 3.751 -1.845 0.503 0.103 -0.073 0.006 -0.0637 0.0451 0.0826 0.0047
H -3.766 -0.252 4.306 -0.262 0.071 0.050 0.0527 -0.0121 -0.0293 0.0081
H -3.314 -2.090 -0.266 0.056 -0.010 -0.161 -0.1046 -0.1115 -0.0448 -0.0012
H -1.467 4.925 -2.735 0.068 0.202 -0.009 -0.0125 -0.0681 0.0349 0.0075
H 0.447 -2.542 -2.453 0.137 -0.083 0.074 0.0017 0.0326 0.0299 0.0001
H 3.570 -4.224 1.927 0.150 -0.079 0.003 -0.0024 0.0018 0.0035 0.0002
H 4.779 0.456 1.940 0.165 0.121 -0.083 -0.0053 -0.0186 -0.0059 0.0013
H 5.233 -2.288 -1.386 -0.151 -0.081 0.254 0.0568 -0.0161 -0.0790 0.0137

Sum of the work: 0.1948 hartree. Energy above the relaxed shape: 0.1855 hartree